**Computed bond lengths and angles (isolated molecules, atoms numbered as in the SMILES, hydrogens last)**

FC(F)(F)c1cc(C2CC2)c(C2CC2)o1:

bond: length (Å)
- F1-C2: 1.335
- C2-F3: 1.337
- C2-F4: 1.337
- C2-C5: 1.484
- C5:C6: 1.353
- C6:C7: 1.436
- C7-C8: 1.472
- C8-C9: 1.509
- C9-C10: 1.499
- C7:C11: 1.364
- C11-C12: 1.468
- C12-C13: 1.507
- C13-C14: 1.498
- C11:O15: 1.372
- O15:C5: 1.350
- C10-C8: 1.507
- C14-C12: 1.507

angle: value (degrees)
- F1-C2-F3: 107.8
- F1-C2-F4: 107.8
- F1-C2-C5: 109.9
- F3-C2-F4: 106.7
- F3-C2-C5: 112.2
- F4-C2-C5: 112.2
- C2-C5-C6: 131.7
- C2-C5-O15: 116.6
- C6-C5-O15: 111.7
- C5-C6-C7: 105.7
- C6-C7-C8: 127.0
- C6-C7-C11: 106.1
- C8-C7-C11: 126.9
- C7-C8-C9: 119.4

N#Cc1cc(N)c(Cc2ccccc2)o1:

bond: length (Å)
- N1#C2: 1.159
- C2-C3: 1.416
- C3:C4: 1.361
- C4:C5: 1.426
- C5-N6: 1.397
- C5:C7: 1.367
- C7-C8: 1.489
- C8-C9: 1.510
- C9:C10: 1.396
- C10:C11: 1.388
- C11:C12: 1.393
- C12:C13: 1.389
- C13:C14: 1.393
- C7:O15: 1.370
- O15:C3: 1.355
- C14:C9: 1.392

angle: value (degrees)
- N1-C2-C3: 178.8
- C2-C3-C4: 131.3
- C2-C3-O15: 117.6
- C4-C3-O15: 111.0
- C3-C4-C5: 106.0
- C4-C5-N6: 125.5
- C4-C5-C7: 106.3
- N6-C5-C7: 128.1
- C5-C7-C8: 133.4
- C5-C7-O15: 110.0
- C8-C7-O15: 116.6
- C7-C8-C9: 112.3
- C8-C9-C10: 120.1
- C8-C9-C14: 121.0

N#Cc1cc(N)oc1C#N:

bond: length (Å)
- N1#C2: 1.158
- C2-C3: 1.421
- C3:C4: 1.429
- C4:C5: 1.363
- C5-N6: 1.368
- C5:O7: 1.351
- O7:C8: 1.367
- C8-C9: 1.411
- C9#N10: 1.159
- C8:C3: 1.365

angle: value (degrees)
- N1-C2-C3: 178.8
- C2-C3-C4: 127.0
- C2-C3-C8: 125.9
- C4-C3-C8: 107.0
- C3-C4-C5: 105.2
- C4-C5-N6: 133.5
- C4-C5-O7: 111.3
- N6-C5-O7: 115.1
- C5-O7-C8: 107.0
- O7-C8-C9: 118.0
- O7-C8-C3: 109.5
- C9-C8-C3: 132.5
- C8-C9-N10: 179.5

N#Cc1ccoc1CO:

bond: length (Å)
- N1#C2: 1.158
- C2-C3: 1.421
- C3:C4: 1.435
- C4:C5: 1.352
- C5:O6: 1.361
- O6:C7: 1.351
- C7-C8: 1.486
- C8-O9: 1.417
- C7:C3: 1.366

angle: value (degrees)
- N1-C2-C3: 179.4
- C2-C3-C4: 127.9
- C2-C3-C7: 125.2
- C4-C3-C7: 106.9
- C3-C4-C5: 105.2
- C4-C5-O6: 110.9
- C5-O6-C7: 107.5
- O6-C7-C8: 118.3
- O6-C7-C3: 109.4
- C8-C7-C3: 132.2
- C7-C8-O9: 112.7

NC(=O)c1cc(C2CC2)c(-c2ccccc2)o1:

bond: length (Å)
- N1-C2: 1.357
- C2=O3: 1.217
- C2-C4: 1.472
- C4:C5: 1.356
- C5:C6: 1.429
- C6-C7: 1.480
- C7-C8: 1.505
- C8-C9: 1.502
- C6:C10: 1.372
- C10-C11: 1.457
- C11:C12: 1.399
- C12:C13: 1.388
- C13:C14: 1.391
- C14:C15: 1.391
- C15:C16: 1.389
- C10:O17: 1.365
- O17:C4: 1.364
- C9-C7: 1.505
- C16:C11: 1.398

angle: value (degrees)
- N1-C2-O3: 123.7
- N1-C2-C4: 115.0
- O3-C2-C4: 121.3
- C2-C4-C5: 131.1
- C2-C4-O17: 118.6
- C5-C4-O17: 110.3
- C4-C5-C6: 106.7
- C5-C6-C7: 125.7
- C5-C6-C10: 105.9
- C7-C6-C10: 128.3
- C6-C7-C8: 119.9
- C6-C7-C9: 118.7
- C8-C7-C9: 59.9
- C7-C8-C9: 60.1

NC(=O)c1cc(F)c(C(N)=O)o1:

bond: length (Å)
- N1-C2: 1.352
- C2=O3: 1.216
- C2-C4: 1.479
- C4:C5: 1.361
- C5:C6: 1.413
- C6-F7: 1.331
- C6:C8: 1.365
- C8-C9: 1.476
- C9-N10: 1.356
- C9=O11: 1.214
- C8:O12: 1.357
- O12:C4: 1.356

angle: value (degrees)
- N1-C2-O3: 124.8
- N1-C2-C4: 114.7
- O3-C2-C4: 120.5
- C2-C4-C5: 130.2
- C2-C4-O12: 118.3
- C5-C4-O12: 111.5
- C4-C5-C6: 104.0
- C5-C6-F7: 125.7
- C5-C6-C8: 109.1
- F7-C6-C8: 125.2
- C6-C8-C9: 134.8
- C6-C8-O12: 108.0
- C9-C8-O12: 117.3
- C8-C9-N10: 114.3